## Bonds broken and formed (calculated, gas phase, 298.15 K, bond dissociation enthalpies in kJ/mol, machine-learned potential, ±3 kJ/mol)

CC(=O)Nc1ccc2ccc(NC(C)=O)nc2c1 + methane (C) → ethane (CC) + CC(=O)Nc1ccc2ccc(NC=O)cc2n1
Broken: C-C in CC(=O)Nc1ccc2ccc(NC(C)=O)nc2c1 367.9, C-H in methane (C) 438.0
Formed: C-C in ethane (CC) 376.5, C-H in CC(=O)Nc1ccc2ccc(NC=O)cc2n1 393.1
ΔH = 805.9 - 769.6 = 36.3 kJ/mol